Geometry, calculated (isolated molecules, Å, at the energy minimum)

24
C10H10ClNO2
H 0.610 2.404 0.498
H -1.102 -0.030 -1.674
H 3.062 2.727 0.561
C 2.632 1.896 0.021
C -3.416 -1.637 1.405
C 1.550 -0.246 -1.381
Cl 5.170 1.224 -0.595
C -2.777 -0.645 0.433
O -4.597 -1.850 1.339
H -1.317 1.371 -0.656
C 1.256 1.708 -0.021
H 1.133 -1.080 -1.930
H -3.225 0.328 0.653
H 0.445 -0.835 1.114
C -1.283 -0.474 0.389
C 2.928 -0.073 -1.348
O -2.635 -2.218 2.306
N -0.541 -1.045 1.250
H -1.705 -1.921 2.153
H 3.586 -0.760 -1.859
H -3.143 -0.905 -0.561
C 3.457 1.000 -0.644
C 0.698 0.641 -0.724
C -0.786 0.420 -0.729

Structure: N=C(CC(=O)O)Cc1ccc(Cl)cc1

31
C11H18O2
H -1.861 1.717 -1.372
C -0.585 2.778 0.767
C -1.560 0.939 -0.665
H -1.438 2.713 1.442
H 0.517 1.504 -0.566
H -0.355 0.664 -3.113
H -0.796 3.537 0.015
C -0.327 -0.312 -2.625
H -0.947 -2.344 -3.141
H 0.711 -0.596 -2.460
C 3.234 -2.229 2.987
C 1.201 0.393 1.550
O -0.061 0.441 1.099
C -0.350 1.444 0.093
H 3.422 -0.145 3.116
H 0.776 -1.542 2.336
H 0.840 -0.248 3.511
H -2.961 -0.057 -2.803
C -1.298 -0.344 -1.421
H -2.387 0.806 0.039
C -2.384 -0.880 -2.379
H -3.069 -1.639 -2.004
C -1.256 -1.318 -3.338
H -1.419 -1.196 -4.406
C 1.339 -0.656 2.627
H 2.595 -3.081 2.794
O 2.089 1.109 1.161
C 2.764 -0.985 2.933
H -0.997 -1.133 -0.729
H 0.295 3.086 1.328
H 4.269 -2.427 3.225

Structure: C=CCC(=O)O[C@H](C)CC1CCC1